Computed positions (Å), a relaxed molecule. Atoms in no particular order

H1: at (0.576, 0.253, -3.133)
H2: at (-1.564, 0.242, 1.798)
H3: at (3.370, 0.391, 0.900)
C4: at (1.511, -0.634, 1.247)
C5: at (1.352, -0.204, -1.219)
C6: at (0.895, -1.029, 2.370)
H7: at (-0.178, -1.114, 2.438)
C8: at (3.013, -0.603, 1.173)
H9: at (-3.718, 0.953, 0.873)
H10: at (2.361, -0.424, -1.524)
C11: at (-3.054, 0.985, -1.170)
C12: at (-1.671, 0.370, 0.732)
H13: at (3.378, -1.300, 0.418)
H14: at (-4.016, 1.301, -1.548)
C15: at (-0.590, 0.148, -0.137)
N16: at (0.413, 0.164, -2.149)
H17: at (3.451, -0.883, 2.128)
C18: at (-2.004, 0.798, -2.050)
H19: at (-2.123, 0.968, -3.112)
H20: at (1.472, -1.307, 3.241)
C21: at (-2.885, 0.781, 0.208)
C22: at (0.791, -0.245, 0.034)
C23: at (-0.784, 0.388, -1.515)

SMILES: C=C(C)c1c[nH]c2ccccc12